A distorted molecule, calculated forces (eV/Å, ±0.009) and positions (Å). Atoms in the order of the SMILES, hydrogens last

CC#CC[C@H](C=O)[C@@H]1CO1:

Energy above the relaxed shape: 1.21 eV

atom Fx Fy Fz x y z
C1 0.00 -0.03 -0.01 -3.40 -0.40 0.95
C2 -0.03 0.01 0.04 -2.21 -0.39 0.11
C3 0.03 0.00 -0.03 -1.23 -0.38 -0.60
C4 0.03 -0.11 0.25 -0.03 -0.34 -1.43
C5 -1.01 2.06 -1.40 1.10 0.45 -0.77
C6 0.19 -0.05 0.17 2.28 0.62 -1.70
O7 -0.10 0.03 0.08 2.31 0.21 -2.83
C8 3.56 -9.16 -2.33 1.50 0.02 0.53
C9 -1.83 1.52 2.84 1.07 0.25 1.81
O10 0.79 2.15 0.76 2.37 0.65 1.36
H11 0.01 0.02 0.00 -3.85 -1.40 0.96
H12 0.00 0.00 0.00 -3.15 -0.13 1.97
H13 -0.01 0.00 0.00 -4.14 0.30 0.58
H14 0.03 0.00 0.05 0.32 -1.36 -1.63
H15 0.05 0.04 0.03 -0.25 0.10 -2.40
H16 -0.29 0.54 -0.76 0.75 1.46 -0.52
H17 -0.02 0.00 -0.02 3.14 1.15 -1.26
H18 -1.37 2.90 0.05 1.95 -1.20 0.42
H19 -0.12 -0.27 -0.38 1.07 -0.44 2.64
H20 0.09 0.35 0.65 0.33 1.04 1.83